**Vibrations (calculated, isolated molecules, harmonic)**

CSCN(c1nonc1/N=C\n1cnnc1C)[Si](C)(C)C, C11H19N7OSSi

Frequencies (harmonic, cm-1): 9, 15, 34, 43, 60, 70, 82, 114, 118, 135, 140, 158, 169, 174, 186, 192, 195, 207, 211, 220, 234, 242, 254, 259, 297, 326, 339, 376, 429, 448, 559, 570, 597, 618, 643, 650, 667, 672, 684, 693, 697, 701, 705, 756, 759, 775, 782, 820, 833, 869, 870, 871, 872, 903, 944, 954, 961, 974, 981, 999, 1021, 1033, 1042, 1071, 1151, 1168, 1235, 1260, 1289, 1292, 1298, 1310, 1330, 1359, 1367, 1401, 1424, 1431, 1454, 1463, 1463, 1464, 1467, 1471, 1474, 1482, 1491, 1492, 1496, 1497, 1534, 1548, 1602, 1604, 1740, 3027, 3029, 3032, 3044, 3049, 3075, 3105, 3108, 3111, 3116, 3118, 3130, 3133, 3135, 3148, 3152, 3162, 3182, 3317
Zero-point energy: 817 kJ/mol
Entropy at 298.15 K (vibrations below 60 cm^-1 counted as 60): 679.0 J/(mol K)
Rotational constants (GHz): 0.514, 0.170, 0.154

CSCN[C@H]1NCSC[C@]2(Sc3c(Cl)nsc3Br)C[C@H](CO)O[C@H]12, C13H19BrClN3O2S4

Frequencies (harmonic, cm-1): 22, 27, 36, 43, 52, 58, 72, 84, 92, 104, 126, 136, 154, 172, 180, 191, 202, 216, 233, 243, 260, 265, 270, 277, 282, 311, 313, 339, 375, 384, 411, 424, 441, 463, 477, 516, 524, 539, 577, 609, 660, 666, 695, 700, 726, 730, 753, 761, 770, 779, 825, 829, 835, 880, 886, 903, 930, 936, 946, 968, 975, 986, 1024, 1027, 1062, 1068, 1084, 1112, 1124, 1134, 1150, 1157, 1176, 1206, 1233, 1249, 1258, 1262, 1280, 1292, 1298, 1306, 1314, 1332, 1338, 1350, 1359, 1370, 1374, 1386, 1399, 1413, 1422, 1446, 1451, 1464, 1474, 1486, 1488, 1494, 1496, 1507, 1508, 1542, 2944, 2965, 2984, 3001, 3021, 3034, 3052, 3076, 3082, 3088, 3108, 3112, 3119, 3138, 3143, 3150, 3521, 3556, 3739
Zero-point energy: 858 kJ/mol
Entropy at 298.15 K (vibrations below 60 cm^-1 counted as 60): 721.2 J/(mol K)
Rotational constants (GHz): 0.178, 0.117, 0.088

CSCN[C@H]1NCSC[C@]2(Sc3c(Cl)nsc3Br)C[C@@H](CO)O[C@@H]12, C13H19BrClN3O2S4

Frequencies (harmonic, cm-1): 19, 32, 44, 53, 68, 71, 77, 80, 110, 118, 121, 143, 158, 164, 170, 182, 195, 227, 235, 250, 259, 263, 268, 282, 290, 326, 333, 348, 360, 380, 387, 411, 430, 459, 478, 500, 515, 537, 558, 586, 645, 652, 686, 702, 718, 724, 742, 747, 758, 763, 769, 814, 833, 860, 874, 893, 933, 946, 960, 977, 994, 1010, 1032, 1051, 1065, 1069, 1089, 1100, 1108, 1141, 1150, 1156, 1161, 1173, 1188, 1240, 1260, 1270, 1277, 1282, 1285, 1310, 1313, 1324, 1326, 1348, 1360, 1366, 1371, 1382, 1397, 1406, 1414, 1441, 1460, 1464, 1479, 1480, 1484, 1493, 1498, 1517, 1519, 1541, 2945, 2986, 3031, 3031, 3037, 3044, 3055, 3056, 3057, 3107, 3114, 3116, 3120, 3140, 3144, 3148, 3521, 3530, 3848
Zero-point energy: 857 kJ/mol
Entropy at 298.15 K (vibrations below 60 cm^-1 counted as 60): 717.4 J/(mol K)
Rotational constants (GHz): 0.182, 0.125, 0.089

CSCOC(=O)[C@H]1C[C@@H](SC)N(P(C)C)C1, C10H20NO2PS2

Frequencies (harmonic, cm-1): 24, 37, 43, 57, 67, 78, 87, 118, 127, 152, 162, 168, 179, 196, 214, 222, 237, 237, 262, 284, 295, 346, 346, 401, 414, 436, 526, 575, 639, 683, 701, 712, 728, 741, 790, 814, 827, 846, 865, 886, 902, 921, 935, 962, 964, 979, 980, 988, 1003, 1007, 1031, 1055, 1077, 1104, 1177, 1204, 1213, 1235, 1259, 1273, 1280, 1309, 1310, 1325, 1331, 1339, 1353, 1360, 1378, 1386, 1462, 1467, 1472, 1474, 1475, 1480, 1482, 1488, 1488, 1502, 1531, 1772, 3021, 3029, 3039, 3049, 3051, 3066, 3072, 3076, 3085, 3099, 3106, 3114, 3126, 3130, 3132, 3136, 3140, 3144, 3151, 3155
Zero-point energy: 779 kJ/mol
Entropy at 298.15 K (vibrations below 60 cm^-1 counted as 60): 617.6 J/(mol K)
Rotational constants (GHz): 0.478, 0.294, 0.243

CSCOC(=O)c1cncc(Nc2nc[nH]n2)c1, C10H11N5O2S

Frequencies (harmonic, cm-1): 16, 26, 39, 51, 70, 71, 97, 154, 161, 170, 217, 226, 236, 324, 326, 364, 397, 422, 436, 455, 484, 519, 538, 634, 659, 699, 711, 722, 760, 768, 784, 790, 806, 878, 912, 916, 935, 943, 972, 980, 992, 998, 1031, 1039, 1043, 1100, 1131, 1184, 1192, 1237, 1264, 1290, 1301, 1320, 1336, 1352, 1362, 1374, 1451, 1461, 1478, 1478, 1493, 1494, 1503, 1596, 1612, 1636, 1658, 1784, 3048, 3092, 3139, 3152, 3166, 3186, 3208, 3235, 3273, 3645, 3689
Zero-point energy: 572 kJ/mol
Entropy at 298.15 K (vibrations below 60 cm^-1 counted as 60): 557.5 J/(mol K)
Rotational constants (GHz): 1.321, 0.128, 0.122